Conformers of CC(=O)N[C@H]1[C@@H](O)CCO[C@@H]1O, calculated (gas phase, atoms numbered as in the SMILES, hydrogens last, ±0.004 eV):

conformer,shape,energy above the lowest (eV)
1,C1-C2-N4-C5 179°; C2-N4-C5-C6 84°; C5-C6-O7-H19 -20°; O10-C11-O12-H25 61°; N4 on C5 axial; O7 on C6 equatorial; O12 on C11 axial; hydrogen bond O7-H···O3 1.99 Å,0.000
2,C1-C2-N4-C5 -165°; C2-N4-C5-C6 -62°; C5-C6-O7-H19 -41°; O10-C11-O12-H25 56°; N4 on C5 equatorial; O7 on C6 axial; O12 on C11 equatorial; hydrogen bond O7-H···O3 1.72 Å,0.076
3,C1-C2-N4-C5 -172°; C2-N4-C5-C6 164°; C5-C6-O7-H19 -65°; O10-C11-O12-H25 66°; N4 on C5 axial; O7 on C6 equatorial; O12 on C11 axial,0.112
4,C1-C2-N4-C5 177°; C2-N4-C5-C6 171°; C5-C6-O7-H19 70°; O10-C11-O12-H25 -168°; hydrogen bond O7-H···O10 2.22 Å; hydrogen bond O12-H···O3 1.94 Å,0.128
5,C1-C2-N4-C5 -169°; C2-N4-C5-C6 166°; C5-C6-O7-H19 -178°; O10-C11-O12-H25 67°; N4 on C5 axial; O7 on C6 equatorial; O12 on C11 axial,0.139